## Acidities, computed (isolated molecules, 298.15 K, ±2 kJ/mol)

### CC(=O)OC(O)C(=O)OCCO

| ion formed | atom | deprotonation enthalpy (kJ/mol) |
| --- | --- | --- |
| [CH2-]C(=O)OC(O)C(=O)OCCO | C | 1486.8 |
| CC(=O)OC(O)C(=O)OCC[O-] | O | 1510.6 |
| CC(=O)O[C-](O)C(=O)OCCO | C | 1517.2 |

### NC(=O)N1CCNCC1

| ion formed | atom | deprotonation enthalpy (kJ/mol) |
| --- | --- | --- |
| [NH-]C(=O)N1CCNCC1 | N | 1498.7 |
| NC(=O)N1CC[N-]CC1 | N | 1595.1 |

### CC(CS(C)(=O)=O)C(=O)O

| ion formed | atom | deprotonation enthalpy (kJ/mol) |
| --- | --- | --- |
| CC(CS(C)(=O)=O)C(=O)[O-] | O | 1379.7 |
| C[C-](CS(C)(=O)=O)C(=O)O | C | 1455.2 |
| [CH2-]S(=O)(=O)CC(C)C(=O)O | C | 1468.2 |
| CC([CH-]S(C)(=O)=O)C(=O)O | C | 1470.3 |

### CN(C)CC=Cc1cccc(N)c1

| ion formed | atom | deprotonation enthalpy (kJ/mol) |
| --- | --- | --- |
| CN(C)CC=Cc1cccc([NH-])c1 | N | 1523.4 |

### C#Cc1cc(S(C)(=O)=O)on1

| ion formed | atom | deprotonation enthalpy (kJ/mol) |
| --- | --- | --- |
| C#Cc1cc(S([CH2-])(=O)=O)on1 | C | 1456.3 |
| [C-]#Cc1cc(S(C)(=O)=O)on1 | C | 1492.5 |